Conformers, calculated (isolated molecules, atoms numbered as in the SMILES, hydrogens last, ±0.004 eV)

COc1ccc(C2=CCC[C@H]2c2cccs2)cc1

conformer	shape	ΔE (eV)
1	C1-O2-C3-C4 180°; C5-C6-C7-C8 15°; C10-C11-C12-C13 -97°	0.000
2	C1-O2-C3-C4 179°; C5-C6-C7-C8 14°; C10-C11-C12-C13 85°	0.001
3	C1-O2-C3-C4 0°; C5-C6-C7-C8 14°; C10-C11-C12-C13 86°	0.013
4	C1-O2-C3-C4 0°; C5-C6-C7-C8 153°; C10-C11-C12-C13 -106°	0.022

O=C(Nc1cnsc1)N1CC[C@H]2CCC[C@@H](O)C[C@@H]21

conformer	shape	ΔE (eV)
1	O1-C2-N3-C4 4°; C2-N3-C4-C5 179°; O1-C2-N9-C10 16°; C15-C16-O17-H35 -57°	0.000
2	O1-C2-N3-C4 -3°; C2-N3-C4-C5 -172°; O1-C2-N9-C10 -159°; C15-C16-O17-H35 76°	0.087
3	O1-C2-N3-C4 3°; C2-N3-C4-C5 173°; O1-C2-N9-C10 13°; C15-C16-O17-H35 -61°	0.112
4	O1-C2-N3-C4 3°; C2-N3-C4-C5 178°; O1-C2-N9-C10 14°; C15-C16-O17-H35 178°	0.123
5	O1-C2-N3-C4 -2°; C2-N3-C4-C5 12°; O1-C2-N9-C10 -159°; C15-C16-O17-H35 76°	0.149

ClCCOCOCOc1ccccc1

conformer	shape	ΔE (eV)
1	Cl1-C2-C3-O4 -179°; C2-C3-O4-C5 -165°; C3-O4-C5-O6 68°; O4-C5-O6-C7 86°; C5-O6-C7-O8 -57°	0.000
2	Cl1-C2-C3-O4 -57°; C2-C3-O4-C5 -48°; C3-O4-C5-O6 -56°; O4-C5-O6-C7 -67°; C5-O6-C7-O8 89°	0.098
3	Cl1-C2-C3-O4 58°; C2-C3-O4-C5 73°; C3-O4-C5-O6 -76°; O4-C5-O6-C7 -72°; C5-O6-C7-O8 -75°	0.136
4	Cl1-C2-C3-O4 180°; C2-C3-O4-C5 178°; C3-O4-C5-O6 68°; O4-C5-O6-C7 -167°; C5-O6-C7-O8 -63°	0.137
5	Cl1-C2-C3-O4 -179°; C2-C3-O4-C5 180°; C3-O4-C5-O6 177°; O4-C5-O6-C7 -69°; C5-O6-C7-O8 -65°	0.143

COCCOC(=O)OCCCO

conformer	shape	ΔE (eV)
1	C1-O2-C3-C4 178°; O2-C3-C4-O5 -72°; C3-C4-O5-C6 175°; C4-O5-C6-O7 0°; O5-C6-O8-C9 179°	0.000
2	C1-O2-C3-C4 177°; O2-C3-C4-O5 -68°; C3-C4-O5-C6 -80°; C4-O5-C6-O7 -1°; O5-C6-O8-C9 180°	0.012
3	C1-O2-C3-C4 75°; O2-C3-C4-O5 63°; C3-C4-O5-C6 -99°; C4-O5-C6-O7 -7°; O5-C6-O8-C9 179°	0.048
4	C1-O2-C3-C4 -177°; O2-C3-C4-O5 68°; C3-C4-O5-C6 80°; C4-O5-C6-O7 0°; O5-C6-O8-C9 180°	0.060
5	C1-O2-C3-C4 85°; O2-C3-C4-O5 -175°; C3-C4-O5-C6 -82°; C4-O5-C6-O7 -1°; O5-C6-O8-C9 -173°	0.072

CN(CB(O)O)C(=O)CF

conformer	shape	ΔE (eV)
1	C1-N2-C3-B4 -103°; N2-C3-B4-O5 -57°; C3-B4-O5-H16 -2°; C3-B4-O6-H17 178°; C1-N2-C7-O8 170°; hydrogen bond O5-H···O8 1.84 Å	0.000
2	C1-N2-C3-B4 -109°; N2-C3-B4-O5 124°; C3-B4-O5-H16 -2°; C3-B4-O6-H17 -2°; C1-N2-C7-O8 -179°; hydrogen bond O6-H···O8 1.87 Å	0.201
3	C1-N2-C3-B4 -86°; N2-C3-B4-O5 20°; C3-B4-O5-H16 -179°; C3-B4-O6-H17 7°; C1-N2-C7-O8 -8°	0.228
4	C1-N2-C3-B4 -86°; N2-C3-B4-O5 -168°; C3-B4-O5-H16 -180°; C3-B4-O6-H17 -178°; C1-N2-C7-O8 -8°	0.302

C=CCNC(=O)CC(=O)N=[N+]=[N-]

conformer	shape	ΔE (eV)
1	C1-C2-C3-N4 -121°; C2-C3-N4-C5 -96°; C3-N4-C5-O6 -6°; N4-C5-C7-C8 -39°; C5-C7-C8-O9 48°; hydrogen bond N4-H···O9 2.03 Å	0.000
2	C1-C2-C3-N4 -121°; C2-C3-N4-C5 -113°; C3-N4-C5-O6 -3°; N4-C5-C7-C8 -35°; C5-C7-C8-O9 48°; hydrogen bond N4-H···O9 2.03 Å	0.002
3	C1-C2-C3-N4 121°; C2-C3-N4-C5 129°; C3-N4-C5-O6 -1°; N4-C5-C7-C8 -32°; C5-C7-C8-O9 43°; hydrogen bond N4-H···O9 2.01 Å	0.004
4	C1-C2-C3-N4 3°; C2-C3-N4-C5 -107°; C3-N4-C5-O6 -2°; N4-C5-C7-C8 21°; C5-C7-C8-O9 -33°; hydrogen bond N4-H···O9 1.97 Å	0.006
5	C1-C2-C3-N4 113°; C2-C3-N4-C5 -84°; C3-N4-C5-O6 -7°; N4-C5-C7-C8 -39°; C5-C7-C8-O9 47°; hydrogen bond N4-H···O9 2.03 Å	0.026